**Calculated isomers of C17H20FN3O2 (isolated molecules, 298.15 K, from a machine-learned potential, ±1 kcal/mol)**

| isomer | enthalpy above the lowest of these (kcal/mol) |
| --- | --- |
| CO/N=C/c1cc2ccc(F)c(C(C)(C)C)c2c(C(N)=O)c1N | 29.6 |
| O=C(Nc1ccc2nnccc2c1)[C@H]1CCCC[C@@H]1C[C@@H](O)F | 0.0 |